## Conformers, calculated (gas phase, atoms numbered as in the SMILES, hydrogens last, ±0.1 kcal/mol)

### C(#C[C@H]1CCSC1)c1ccc2ccccc2c1

conformer: shape, ΔE (kcal/mol)
- 1: differs in other angles, 0.00
- 2: differs in other angles, 0.01
- 3: differs in other angles, 0.08

### C(#C[C@H]1CCS[C@H]2C[C@@H]12)c1cncnc1

- 1: differs in other angles, 0.00
- 2: differs in other angles, 1.89

### C(#C[C@H]1CCS[C@H]2CCCC[C@H]12)c1nnon1

- 1: C2 on C3 equatorial; C8 on C7 equatorial; C11 on C12 equatorial; S6 on C7 equatorial; C3 on C12 equatorial, 0.00
- 2: differs in other angles, 4.74
- 3: differs in other angles, 6.39

### C(#C[C@H]1CCS[C@@H]2CCCC[C@H]12)c1nnon1

- 1: C2 on C3 axial; C8 on C7 equatorial; C11 on C12 axial; S6 on C7 axial; C3 on C12 equatorial, 0.00
- 2: C2 on C3 equatorial; C8 on C7 axial; C11 on C12 equatorial; S6 on C7 equatorial; C3 on C12 axial, 0.66
- 3: differs in other angles, 6.82

### C(#C[C@H]1CCS[C@@H]2CCCC[C@@H]12)c1nnon1

- 1: differs in other angles, 0.00
- 2: differs in other angles, 1.09
- 3: differs in other angles, 4.06
- 4: differs in other angles, 5.32

### C(#C[C@H]1CCc2sccc21)c1nnns1

- 1: differs in other angles, 0.00
- 2: differs in other angles, 0.19